**Reaction enthalpies from bond strengths (calculated, gas phase, 298.15 K, bond dissociation enthalpies in kcal/mol, machine-learned potential, ±0.6 kcal/mol)**

C=Cc1ncccc1C(F)(F)F + chlorine (ClCl) -> C=Cc1ncc(Cl)cc1C(F)(F)F + hydrogen chloride (Cl)
Broken: C-H in C=Cc1ncccc1C(F)(F)F 114.3, Cl-Cl in chlorine (ClCl) 57.8
Formed: C-Cl in C=Cc1ncc(Cl)cc1C(F)(F)F 96.7, H-Cl in hydrogen chloride (Cl) 103.0
ΔH = 172.1 - 199.7 = -27.6 kcal/mol

C=Cc1ncccc1C(N)=O + chlorine (ClCl) -> C=Cc1ncccc1Cl + NC(=O)Cl
Broken: C-C in C=Cc1ncccc1C(N)=O 97.6, Cl-Cl in chlorine (ClCl) 57.8
Formed: C-Cl in C=Cc1ncccc1Cl 95.5, C-Cl in NC(=O)Cl 84.4
ΔH = 155.4 - 179.9 = -24.5 kcal/mol